# Geometry and vibrations of CC(C)CC#C[Si](C)(C)C, C9H18Si, calculated (isolated molecules, Å, at the energy minimum)

28
CC(C)CC#C[Si](C)(C)C C9H18Si
H -0.9602 4.4261 1.2188
C 0.3885 -0.5916 0.4714
Si 1.2040 -2.1390 -0.0643
C 0.7935 -3.4883 1.1543
H 0.7774 -1.7877 -2.4746
H -1.7633 1.4635 1.6874
H 1.1273 -3.2234 2.1577
H -1.5820 1.0273 -1.3615
H 1.0384 -3.4983 -2.1238
C -1.0594 2.6219 0.0122
H 3.2998 -1.0681 -0.8265
C -1.9860 1.9742 -1.0064
H -0.0947 2.8121 -0.4652
H -1.8012 4.6288 -0.3193
H 3.5644 -2.7681 -0.4294
H -2.5887 3.7786 1.0083
H -0.2817 -3.6641 1.1937
H -2.9635 1.7803 -0.5595
C -0.1571 0.4370 0.8230
C -0.8083 1.6876 1.2034
H -0.1908 2.1985 1.9452
C 3.0460 -1.8589 -0.1202
H -2.1345 2.6291 -1.8646
H -0.5106 -2.7426 -1.7410
C -1.6315 3.9420 0.5093
C 0.5678 -2.5836 -1.7594
H 1.2793 -4.4238 0.8716
H 3.4270 -1.5692 0.8593

Frequencies (harmonic, cm-1): 1, 43, 47, 98, 123, 151, 170, 170, 195, 197, 204, 227, 256, 276, 300, 320, 370, 400, 413, 462, 586, 658, 680, 707, 707, 777, 778, 830, 867, 868, 873, 885, 935, 961, 980, 1062, 1136, 1154, 1203, 1263, 1288, 1288, 1295, 1309, 1374, 1378, 1408, 1423, 1456, 1460, 1461, 1469, 1469, 1475, 1478, 1495, 1500, 1510, 1517, 2224, 3023, 3026, 3028, 3029, 3029, 3030, 3038, 3071, 3098, 3104, 3111, 3111, 3113, 3114, 3118, 3120, 3120, 3120
Zero-point energy: 6.634 eV
Entropy at 298.15 K (vibrations below 60 cm^-1 counted as 60): 508.9 J/(mol K)
Rotational constants (GHz): 2.181, 0.410, 0.395